**Conformers, computed (isolated molecules, atoms numbered as in the SMILES, hydrogens last, from a machine-learned potential, ±0.4 kJ/mol)**

OB(O)C1=NOCC1

conformer: shape | relative energy (kJ/mol)
- 1: H9-O1-B2-O3 -180°; O1-B2-O3-H10 0°; O1-B2-C4-N5 -1° | 0.00
- 2: H9-O1-B2-O3 -179°; O1-B2-O3-H10 -180°; O1-B2-C4-N5 -2° | 14.07
- 3: H9-O1-B2-O3 0°; O1-B2-O3-H10 -180°; O1-B2-C4-N5 -7° | 24.38

COC(CCl)(COC(F)(F)F)OC

- 1: C1-O2-C3-C4 -173°; O2-C3-C4-Cl5 -174°; O2-C3-C6-O7 -54°; C3-C6-O7-C8 169°; C6-O7-C8-F9 176° | 0.00
- 2: C1-O2-C3-C4 -179°; O2-C3-C4-Cl5 67°; O2-C3-C6-O7 -168°; C3-C6-O7-C8 -179°; C6-O7-C8-F9 -179° | 12.10
- 3: C1-O2-C3-C4 -179°; O2-C3-C4-Cl5 172°; O2-C3-C6-O7 -73°; C3-C6-O7-C8 -172°; C6-O7-C8-F9 61° | 13.49
- 4: C1-O2-C3-C4 -65°; O2-C3-C4-Cl5 81°; O2-C3-C6-O7 -174°; C3-C6-O7-C8 172°; C6-O7-C8-F9 -63° | 15.40
- 5: C1-O2-C3-C4 -59°; O2-C3-C4-Cl5 82°; O2-C3-C6-O7 73°; C3-C6-O7-C8 -175°; C6-O7-C8-F9 61° | 21.21